# Conformers, computed (isolated molecules, atoms numbered as in the SMILES, hydrogens last, ±0.1 kcal/mol)

## O=C1CC[C@@H]([N+](=O)[O-])C[C@H]1Br

conformer: shape, relative energy (kcal/mol)
1: C4-C5-N6-O7 -2°, 0.00
2: C4-C5-N6-O7 -120°, 0.85
3: C4-C5-N6-O7 76°, 3.14

## O=C1CC[C@@H]([N+](=O)[O-])C[C@H]1C(F)(F)F

1: C4-C5-N6-O7 64°; C9-C10-C11-F12 62°, 0.00
2: C4-C5-N6-O7 47°; C9-C10-C11-F12 65°, 2.65
3: C4-C5-N6-O7 58°; C9-C10-C11-F12 -58°, 3.47
4: C4-C5-N6-O7 -29°; C9-C10-C11-F12 -57°, 4.16

## O=C1CC[C@@H]([N+](=O)[O-])C[C@@H]1C1CC1

1: C4-C5-N6-O7 174°; C9-C10-C11-C12 149°, 0.00
2: C4-C5-N6-O7 58°; C9-C10-C11-C12 89°, 0.83
3: C4-C5-N6-O7 80°; C9-C10-C11-C12 78°, 2.79
4: C4-C5-N6-O7 60°; C9-C10-C11-C12 -83°, 2.98
5: C4-C5-N6-O7 -133°; C9-C10-C11-C12 -13°, 3.46

## O=C1CC[C@@H]([N+](=O)[O-])C[C@H]1C1CC1

1: C4-C5-N6-O7 61°; C9-C10-C11-C12 -79°, 0.00
2: C4-C5-N6-O7 -119°; C9-C10-C11-C12 25°, 1.54
3: C4-C5-N6-O7 60°; C9-C10-C11-C12 160°, 1.92
4: C4-C5-N6-O7 -147°; C9-C10-C11-C12 -80°, 2.84
5: C4-C5-N6-O7 41°; C9-C10-C11-C12 24°, 3.60

## O=C1CC[C@@H]([N+](=O)[O-])C[C@@H]1F

1: C4-C5-N6-O7 -113°, 0.00
2: C4-C5-N6-O7 81°, 3.93

## O=C1CC[C@@H]([N+](=O)[O-])C[C@H]1F

1: C4-C5-N6-O7 -2°, 0.00
2: C4-C5-N6-O7 60°, 0.57
3: C4-C5-N6-O7 81°, 3.11
4: C4-C5-N6-O7 -130°, 3.80